# Enthalpies of isomers, calculated (isolated molecules, 298.15 K)

## C11H12FN (±0.01 eV)

isomer: ΔH relative to the lowest isomer listed (eV)
C=C(/C=C\c1ccc(N)cc1)CF: 0.215
C=C(/C=C/c1ccc(N)cc1)CF: 0.000

## C15H22F3N3O2S (±0.015 eV)

C[C@H]1CC[C@H](CN)[C@@H](S(=O)(=O)Nc2cccc(C(F)(F)F)n2)CC1: 0.070
C[C@H]1CC[C@@H](CN)[C@@H](S(=O)(=O)Nc2cccc(C(F)(F)F)n2)CC1: 0.069
C[C@H]1CC[C@@H](CN)[C@H](S(=O)(=O)Nc2cccc(C(F)(F)F)n2)CC1: 0.056
C[C@H]1CC[C@H](CN)[C@H](S(=O)(=O)Nc2cccc(C(F)(F)F)n2)CC1: 0.000

## C5H7F3OS (±0.009 eV)

CS/C(C)=C\OC(F)(F)F: 0.047
CS/C(C)=C/OC(F)(F)F: 0.000

## C13H12F3N3O4S (±0.04 eV)

COC(=O)[C@H](c1ncon1)c1ncc(C(F)(F)F)c(SC)c1CO: 0.330
Cn1nncc1Cc1cccc(S(=O)(=O)CC(=O)O)c1C(F)(F)F: 0.160
O=C(Oc1nnsn1)c1ccccc1CCCOCOC(F)(F)F: 0.000

## C11H14N4O (±0.03 eV)

CC(C)(C)NC(=O)c1ncnc2c[nH]cc12: 0.188
CC(=O)Nc1nc(C#N)cc(C(C)(C)C)n1: 0.125
CC(=O)Nc1ccc2nc(N(C)C)[nH]c2c1: 0.017
CC(=O)Nc1nc2ccc(N(C)C)cc2[nH]1: 0.000

## C11H16 (±0.009 eV)

C=CC[C@H]1C[C@@H]1/C=C/C1CC1: 0.083
C=CC[C@H]1C[C@H]1/C=C\C1CC1: 0.073
C=CC[C@H]1C[C@H]1/C=C/C1CC1: 0.036
C=CC[C@H]1C[C@@H]1/C=C\C1CC1: 0.000